Conformers (calculated, isolated molecules, atoms numbered as in the SMILES, hydrogens last, from a machine-learned potential, ±0.4 kJ/mol)

**C=CN1CCC(CC)CC1**

conformer: shape | energy above the lowest (kJ/mol)
- 1: C1-C2-N3-C4 154°; C5-C6-C7-C8 59° | 0.00
- 2: C1-C2-N3-C4 -10°; C5-C6-C7-C8 -58° | 3.00
- 3: C1-C2-N3-C4 -11°; C5-C6-C7-C8 179° | 3.28
- 4: C1-C2-N3-C4 10°; C5-C6-C7-C8 165° | 3.59
- 5: C1-C2-N3-C4 -158°; C5-C6-C7-C8 -58° | 7.08

**CS(=O)(=O)C[C@@H](O)CC#N**

- 1: C1-S2-C5-C6 78°; S2-C5-C6-O7 70°; C5-C6-O7-H17 -55°; C5-C6-C8-C9 64°; hydrogen bond O7-H···O4 1.97 Å | 0.00
- 2: C1-S2-C5-C6 -171°; S2-C5-C6-O7 72°; C5-C6-O7-H17 -54°; C5-C6-C8-C9 60°; hydrogen bond O7-H···O3 2.00 Å | 2.32
- 3: C1-S2-C5-C6 -95°; S2-C5-C6-O7 -64°; C5-C6-O7-H17 56°; C5-C6-C8-C9 54°; hydrogen bond O7-H···O3 1.99 Å | 4.66
- 4: C1-S2-C5-C6 164°; S2-C5-C6-O7 -67°; C5-C6-O7-H17 50°; C5-C6-C8-C9 60°; hydrogen bond O7-H···O4 1.97 Å | 5.47
- 5: C1-S2-C5-C6 75°; S2-C5-C6-O7 69°; C5-C6-O7-H17 -52°; C5-C6-C8-C9 -53°; hydrogen bond O7-H···O3 1.96 Å | 7.85

**C1CNCC[C@@H]2NCO[C@H]2C1**

- 1: differs in other angles | 0.00
- 2: differs in other angles | 4.23
- 3: differs in other angles | 11.46

**C=C[C@@H](Br)S/C=C\C(=C)C**

- 1: C1-C2-C3-Br4 115°; C2-C3-S5-C6 176°; C3-S5-C6-C7 -170°; C6-C7-C8-C9 -179° | 0.00
- 2: C1-C2-C3-Br4 114°; C2-C3-S5-C6 174°; C3-S5-C6-C7 -176°; C6-C7-C8-C9 179° | 0.07
- 3: C1-C2-C3-Br4 -7°; C2-C3-S5-C6 -60°; C3-S5-C6-C7 179°; C6-C7-C8-C9 180° | 1.20
- 4: C1-C2-C3-Br4 113°; C2-C3-S5-C6 -60°; C3-S5-C6-C7 155°; C6-C7-C8-C9 179° | 1.64
- 5: C1-C2-C3-Br4 120°; C2-C3-S5-C6 65°; C3-S5-C6-C7 175°; C6-C7-C8-C9 179° | 1.82

**O=C(COC(F)(F)F)NCCl**

- 1: O1-C2-C3-O4 -177°; C2-C3-O4-C5 -180°; C3-O4-C5-F6 61°; O1-C2-N9-C10 8°; C2-N9-C10-Cl11 90° | 0.00
- 2: O1-C2-C3-O4 -174°; C2-C3-O4-C5 -167°; C3-O4-C5-F6 -57°; O1-C2-N9-C10 8°; C2-N9-C10-Cl11 91° | 0.21
- 3: O1-C2-C3-O4 -179°; C2-C3-O4-C5 110°; C3-O4-C5-F6 -176°; O1-C2-N9-C10 -7°; C2-N9-C10-Cl11 -92° | 1.91
- 4: O1-C2-C3-O4 133°; C2-C3-O4-C5 -81°; C3-O4-C5-F6 -64°; O1-C2-N9-C10 159°; C2-N9-C10-Cl11 -72° | 19.13
- 5: O1-C2-C3-O4 124°; C2-C3-O4-C5 175°; C3-O4-C5-F6 179°; O1-C2-N9-C10 163°; C2-N9-C10-Cl11 -73° | 19.77

**C#C[C@@H]1CCCS[C@@H]1C(=O)c1ccc(NO)c(C)c1**

- 1: S7-C8-C9-O10 -91°; C8-C9-C11-C12 -10°; C13-C14-N15-O16 -22°; C14-N15-O16-H32 122°; C2 on C3 equatorial; C9 on C8 axial | 0.00
- 2: S7-C8-C9-O10 -95°; C8-C9-C11-C12 175°; C13-C14-N15-O16 22°; C14-N15-O16-H32 -121°; C2 on C3 equatorial; C9 on C8 axial | 0.84
- 3: S7-C8-C9-O10 -11°; C8-C9-C11-C12 161°; C13-C14-N15-O16 -22°; C14-N15-O16-H32 121°; C2 on C3 axial; C9 on C8 equatorial | 12.66
- 4: S7-C8-C9-O10 151°; C8-C9-C11-C12 -23°; C13-C14-N15-O16 -22°; C14-N15-O16-H32 121°; C2 on C3 axial; C9 on C8 equatorial | 15.84